## Bond lengths and angles of C=C[C@@H](O/C=C/C(=O)O)c1ccc([N+](=O)[O-])cc1 (computed, gas phase, atoms numbered as in the SMILES, hydrogens last)

{"bond": "C1=C2", "length_angstrom": 1.330}
{"bond": "C2-C3", "length_angstrom": 1.497}
{"bond": "C3-O4", "length_angstrom": 1.432}
{"bond": "O4-C5", "length_angstrom": 1.341}
{"bond": "C5=C6", "length_angstrom": 1.340}
{"bond": "C6-C7", "length_angstrom": 1.466}
{"bond": "C7=O8", "length_angstrom": 1.207}
{"bond": "C7-O9", "length_angstrom": 1.352}
{"bond": "C3-C10", "length_angstrom": 1.513}
{"bond": "C10:C11", "length_angstrom": 1.393}
{"bond": "C11:C12", "length_angstrom": 1.388}
{"bond": "C12:C13", "length_angstrom": 1.386}
{"bond": "C13-N14", "length_angstrom": 1.469}
{"bond": "N14=O15", "length_angstrom": 1.222}
{"bond": "N14-O16", "length_angstrom": 1.222}
{"bond": "C13:C17", "length_angstrom": 1.386}
{"bond": "C17:C18", "length_angstrom": 1.388}
{"bond": "C18:C10", "length_angstrom": 1.393}
{"bond": "C1-H19", "length_angstrom": 1.080}
{"bond": "C1-H20", "length_angstrom": 1.082}
{"bond": "C2-H21", "length_angstrom": 1.083}
{"bond": "C3-H22", "length_angstrom": 1.093}
{"bond": "C5-H23", "length_angstrom": 1.081}
{"bond": "C6-H24", "length_angstrom": 1.077}
{"bond": "O9-H25", "length_angstrom": 0.965}
{"bond": "C11-H26", "length_angstrom": 1.082}
{"bond": "C12-H27", "length_angstrom": 1.078}
{"bond": "C17-H28", "length_angstrom": 1.078}
{"bond": "C18-H29", "length_angstrom": 1.081}

{"angle": "C1-C2-C3", "value_degrees": 123.0}
{"angle": "C2-C3-O4", "value_degrees": 106.4}
{"angle": "C2-C3-C10", "value_degrees": 110.8}
{"angle": "O4-C3-C10", "value_degrees": 111.4}
{"angle": "C3-O4-C5", "value_degrees": 117.2}
{"angle": "O4-C5-C6", "value_degrees": 128.0}
{"angle": "C5-C6-C7", "value_degrees": 117.7}
{"angle": "C6-C7-O8", "value_degrees": 126.6}
{"angle": "C6-C7-O9", "value_degrees": 111.1}
{"angle": "O8-C7-O9", "value_degrees": 122.3}
{"angle": "C3-C10-C11", "value_degrees": 119.5}
{"angle": "C3-C10-C18", "value_degrees": 120.6}
{"angle": "C11-C10-C18", "value_degrees": 119.8}
{"angle": "C10-C11-C12", "value_degrees": 120.6}